## Computed proton affinities (isolated molecules, 298.15 K, machine-learned potential, ±2 kJ/mol)

### CC(=O)Nc1cccc(CO)n1

ion formed: atom | proton affinity (kJ/mol)
CC(=O)Nc1cccc(CO)[nH+]1: N | 972.0
CC(=[OH+])Nc1cccc(CO)n1: O | 941.0

### CC(=O)Nc1cccc(Cc2ccccc2)n1

CC(=O)Nc1cccc(Cc2ccccc2)[nH+]1: N | 988.2

### CC(=O)Nc1cccc(Cl)n1

CC(=O)Nc1cccc(Cl)[nH+]1: N | 932.7
CC(=[OH+])Nc1cccc(Cl)n1: O | 915.1

### CC(=O)Nc1cccc(F)n1

CC(=[OH+])Nc1cccc(F)n1: O | 909.2